**Computed isomers (isolated molecules, 298.15 K)**

C6H11NOS (±0.8 kJ/mol)

{"isomer": "C[S@](=O)/C=C(\\N)C1CC1", "relative_enthalpy_kj_per_mol": 0.0}
{"isomer": "C[S@](=O)/C=C(/N)C1CC1", "relative_enthalpy_kj_per_mol": 18.9}

C5H8N2 (±0.7 kJ/mol)

{"isomer": "C/C(=C\\N)CC#N", "relative_enthalpy_kj_per_mol": 0.0}
{"isomer": "C/C(=C/N)CC#N", "relative_enthalpy_kj_per_mol": 0.6}

C7H8N2O (±0.8 kJ/mol)

{"isomer": "Nc1ccc(/C=N/O)cc1", "relative_enthalpy_kj_per_mol": 0.0}
{"isomer": "Nc1ccc(/C=N\\O)cc1", "relative_enthalpy_kj_per_mol": 7.1}

C6H10O2S (±0.8 kJ/mol)

{"isomer": "CC(=O)C/C=C\\[S@](C)=O", "relative_enthalpy_kj_per_mol": 0.0}
{"isomer": "CC(=O)C/C=C/[S@](C)=O", "relative_enthalpy_kj_per_mol": 2.8}

C6H9ClOS (±1.7 kJ/mol)

{"isomer": "C=CCC(=O)SCCCl", "relative_enthalpy_kj_per_mol": 0.0}
{"isomer": "C=CCSC(=O)CCCl", "relative_enthalpy_kj_per_mol": 1.1}
{"isomer": "C=CCCC(=O)SCCl", "relative_enthalpy_kj_per_mol": 16.0}
{"isomer": "CSC/C=C/C(=O)CCl", "relative_enthalpy_kj_per_mol": 29.7}
{"isomer": "CS/C=C\\[C@H](C=O)CCl", "relative_enthalpy_kj_per_mol": 46.3}
{"isomer": "C=CO[C@H](/C=C\\S)CCl", "relative_enthalpy_kj_per_mol": 108.0}

C11H20N6O2S (±1.3 kJ/mol)

{"isomer": "CN[C@H]1CCNC[C@@H]1NC(=O)N(CCO)c1ncns1", "relative_enthalpy_kj_per_mol": 0.0}
{"isomer": "CN[C@H]1CCNC[C@H]1NC(=O)N(CCO)c1ncns1", "relative_enthalpy_kj_per_mol": 10.5}